Calculated conformers (isolated molecules, atoms numbered as in the SMILES, hydrogens last, ±0.4 kJ/mol)

Cc1c(C(N)=O)coc1NO

conformer  shape                                                                          relative energy (kJ/mol)
1          C2-C3-C4-N5 165°; C3-C4-N5-H15 -25°; O8-C9-N10-O11 -73°; C9-N10-O11-H19 -117°  0.00
2          C2-C3-C4-N5 4°; C3-C4-N5-H15 15°; O8-C9-N10-O11 74°; C9-N10-O11-H19 121°       0.66
3          C2-C3-C4-N5 166°; C3-C4-N5-H15 -172°; O8-C9-N10-O11 -82°; C9-N10-O11-H19 119°  0.81
4          C2-C3-C4-N5 -2°; C3-C4-N5-H15 -174°; O8-C9-N10-O11 -70°; C9-N10-O11-H19 54°    7.68

Cc1c([C@@H](N)C(C)C)ccc2c(Oc3nnnn3CO)ncnc12

conformer  shape                                                                                                                               relative energy (kJ/mol)
1          C2-C3-C4-N5 119°; C3-C4-N5-H29 63°; C3-C4-C6-C7 175°; C11-C12-O13-C14 -171°; C12-O13-C14-N15 106°                                   0.00
2          C2-C3-C4-N5 115°; C3-C4-N5-H29 -176°; C3-C4-C6-C7 -180°; C11-C12-O13-C14 -171°; C12-O13-C14-N15 105°                                3.70
3          C2-C3-C4-N5 -59°; C3-C4-N5-H29 -48°; C3-C4-C6-C7 178°; C11-C12-O13-C14 -178°; C12-O13-C14-N15 96°                                   6.14
4          C2-C3-C4-N5 149°; C3-C4-N5-H29 62°; C3-C4-C6-C7 -73°; C11-C12-O13-C14 -168°; C12-O13-C14-N15 100°                                   7.12
5          C2-C3-C4-N5 -38°; C3-C4-N5-H29 68°; C3-C4-C6-C7 60°; C11-C12-O13-C14 158°; C12-O13-C14-N15 -103°; hydrogen bond O20-H···N21 2.01 Å  8.93

Cc1c([C@@](O/C(S)=N/O)(C(C)C)[C@@H](O)C#N)n[nH]c1F

conformer  shape                                                                                                                         relative energy (kJ/mol)
1          C2-C3-C4-O5 175°; C3-C4-O5-C6 -60°; C4-O5-C6-S7 162°; O5-C6-S7-H24 171°; C6-N8-O9-H25 171°; hydrogen bond O14-H···N8 1.85 Å   0.00
2          C2-C3-C4-O5 159°; C3-C4-O5-C6 -48°; C4-O5-C6-S7 149°; O5-C6-S7-H24 -7°; C6-N8-O9-H25 173°; hydrogen bond O14-H···N8 1.76 Å    2.31
3          C2-C3-C4-O5 -25°; C3-C4-O5-C6 -63°; C4-O5-C6-S7 175°; O5-C6-S7-H24 179°; C6-N8-O9-H25 -175°                                   7.59
4          C2-C3-C4-O5 44°; C3-C4-O5-C6 176°; C4-O5-C6-S7 -154°; O5-C6-S7-H24 -173°; C6-N8-O9-H25 179°; hydrogen bond O14-H···N8 1.83 Å  11.03
5          C2-C3-C4-O5 14°; C3-C4-O5-C6 66°; C4-O5-C6-S7 176°; O5-C6-S7-H24 0°; C6-N8-O9-H25 -179°; hydrogen bond O14-H···N17 2.03 Å     11.37

Cc1c([C@@](O/C(S)=N/O)(C(C)C)[C@H](O)C#N)n[nH]c1F

conformer  shape                                                                                                                           relative energy (kJ/mol)
1          C2-C3-C4-O5 14°; C3-C4-O5-C6 -160°; C4-O5-C6-S7 -163°; O5-C6-S7-H24 2°; C6-N8-O9-H25 -164°; hydrogen bond O14-H···N8 1.81 Å     0.00
2          C2-C3-C4-O5 -145°; C3-C4-O5-C6 -124°; C4-O5-C6-S7 126°; O5-C6-S7-H24 172°; C6-N8-O9-H25 179°; hydrogen bond O14-H···N17 2.01 Å  2.83
3          C2-C3-C4-O5 153°; C3-C4-O5-C6 -44°; C4-O5-C6-S7 146°; O5-C6-S7-H24 -11°; C6-N8-O9-H25 180°; hydrogen bond O14-H···N8 1.78 Å     4.50
4          C2-C3-C4-O5 22°; C3-C4-O5-C6 64°; C4-O5-C6-S7 177°; O5-C6-S7-H24 180°; C6-N8-O9-H25 -178°                                       4.64
5          C2-C3-C4-O5 32°; C3-C4-O5-C6 -170°; C4-O5-C6-S7 179°; O5-C6-S7-H24 -1°; C6-N8-O9-H25 176°                                       13.11